## Computed conformers (isolated molecules, atoms numbered as in the SMILES, hydrogens last, machine-learned potential, ±0.1 kcal/mol)

### CC(=O)Oc1ccc2cccc([N+](=O)[O-])c2c1

| conformer | shape | ΔE (kcal/mol) |
| --- | --- | --- |
| 1 | C1-C2-O4-C5 -179°; C2-O4-C5-C6 59°; C11-C12-N13-O14 145° | 0.00 |
| 2 | C1-C2-O4-C5 -179°; C2-O4-C5-C6 61°; C11-C12-N13-O14 -145° | 0.02 |
| 3 | C1-C2-O4-C5 -1°; C2-O4-C5-C6 98°; C11-C12-N13-O14 34° | 4.34 |
| 4 | C1-C2-O4-C5 -1°; C2-O4-C5-C6 -94°; C11-C12-N13-O14 -145° | 4.74 |

### O=C(OC1CC1)[C@@H]1CCC[C@@H]2NCNC[C@@H]2CC1

| conformer | shape | ΔE (kcal/mol) |
| --- | --- | --- |
| 1 | O1-C2-O3-C4 4°; C2-O3-C4-C5 159°; O1-C2-C7-C8 20°; C10 on C11 axial; C17 on C16 equatorial | 0.00 |
| 2 | O1-C2-O3-C4 2°; C2-O3-C4-C5 161°; O1-C2-C7-C8 -125°; C10 on C11 axial; C17 on C16 equatorial | 0.86 |
| 3 | O1-C2-O3-C4 2°; C2-O3-C4-C5 156°; O1-C2-C7-C8 -17°; C10 on C11 axial; C17 on C16 equatorial | 1.42 |
| 4 | O1-C2-O3-C4 4°; C2-O3-C4-C5 156°; O1-C2-C7-C8 25°; C10 on C11 axial; C17 on C16 equatorial | 1.54 |
| 5 | O1-C2-O3-C4 -2°; C2-O3-C4-C5 -96°; O1-C2-C7-C8 -20°; C10 on C11 axial; C17 on C16 equatorial | 1.68 |

### O=C(OC1CC1)[C@@H]1CCC[C@@H]2NCNC[C@H]2CC1

| conformer | shape | ΔE (kcal/mol) |
| --- | --- | --- |
| 1 | O1-C2-O3-C4 -4°; C2-O3-C4-C5 -91°; O1-C2-C7-C8 99°; C10 on C11 equatorial; C17 on C16 equatorial | 0.00 |
| 2 | O1-C2-O3-C4 0°; C2-O3-C4-C5 161°; O1-C2-C7-C8 100°; C10 on C11 equatorial; C17 on C16 equatorial | 0.13 |
| 3 | O1-C2-O3-C4 3°; C2-O3-C4-C5 93°; O1-C2-C7-C8 41°; C10 on C11 equatorial; C17 on C16 equatorial | 0.22 |
| 4 | O1-C2-O3-C4 4°; C2-O3-C4-C5 159°; O1-C2-C7-C8 28°; C10 on C11 equatorial; C17 on C16 equatorial | 0.25 |
| 5 | O1-C2-O3-C4 3°; C2-O3-C4-C5 161°; O1-C2-C7-C8 32°; C10 on C11 equatorial; C17 on C16 equatorial | 0.56 |

### O=C(OC1CC1)[C@@H]1CCC[C@H]2NCNC[C@@H]2CC1

| conformer | shape | ΔE (kcal/mol) |
| --- | --- | --- |
| 1 | O1-C2-O3-C4 0°; C2-O3-C4-C5 165°; O1-C2-C7-C8 102°; C10 on C11 equatorial; C17 on C16 equatorial | 0.00 |
| 2 | O1-C2-O3-C4 -3°; C2-O3-C4-C5 -95°; O1-C2-C7-C8 -139°; C10 on C11 equatorial; C17 on C16 equatorial | 0.37 |
| 3 | O1-C2-O3-C4 0°; C2-O3-C4-C5 38°; O1-C2-C7-C8 -135°; C10 on C11 equatorial; C17 on C16 equatorial | 3.58 |
| 4 | O1-C2-O3-C4 -4°; C2-O3-C4-C5 -158°; O1-C2-C7-C8 98° | 4.18 |
| 5 | O1-C2-O3-C4 0°; C2-O3-C4-C5 90°; O1-C2-C7-C8 94° | 4.66 |

### O=C(OC1CC1)[C@@H]1CCC[C@H]2NCNC[C@H]2CC1

| conformer | shape | ΔE (kcal/mol) |
| --- | --- | --- |
| 1 | O1-C2-O3-C4 -4°; C2-O3-C4-C5 -161°; O1-C2-C7-C8 103°; C10 on C11 equatorial; C17 on C16 axial | 0.00 |
| 2 | O1-C2-O3-C4 3°; C2-O3-C4-C5 87°; O1-C2-C7-C8 22°; C10 on C11 equatorial; C17 on C16 axial | 0.26 |
| 3 | O1-C2-O3-C4 0°; C2-O3-C4-C5 -160°; O1-C2-C7-C8 29°; C10 on C11 equatorial; C17 on C16 axial | 0.40 |
| 4 | O1-C2-O3-C4 -4°; C2-O3-C4-C5 -162°; O1-C2-C7-C8 90°; C10 on C11 axial; C17 on C16 equatorial | 0.92 |
| 5 | O1-C2-O3-C4 -1°; C2-O3-C4-C5 159°; O1-C2-C7-C8 94°; C10 on C11 equatorial; C17 on C16 axial | 1.37 |

### FC(F)[P@@H]COc1ccccc1

| conformer | shape | ΔE (kcal/mol) |
| --- | --- | --- |
| 1 | F1-C2-P4-C5 71°; C2-P4-C5-O6 52°; P4-C5-O6-C7 179°; C5-O6-C7-C8 3° | 0.00 |
| 2 | F1-C2-P4-C5 71°; C2-P4-C5-O6 52°; P4-C5-O6-C7 79°; C5-O6-C7-C8 -176° | 0.51 |
| 3 | F1-C2-P4-C5 -169°; C2-P4-C5-O6 -74°; P4-C5-O6-C7 -178°; C5-O6-C7-C8 -179° | 1.30 |
| 4 | F1-C2-P4-C5 74°; C2-P4-C5-O6 -162°; P4-C5-O6-C7 74°; C5-O6-C7-C8 5° | 2.29 |
| 5 | F1-C2-P4-C5 -56°; C2-P4-C5-O6 66°; P4-C5-O6-C7 -179°; C5-O6-C7-C8 1° | 2.60 |